Enthalpies of homolysis, computed (isolated molecules, 298.15 K, ±0.5 kcal/mol)

CCC(=O)C=CCC1CC1

bond	radicals formed	enthalpy of homolysis (kcal/mol)
C-H	CCC(=O)C=C[CH]C1CC1 + hydrogen atom, [H]	80.2
C-C	[CH2]C=CC(=O)CC + [CH]1CC1	81.3
C-C	ethyl radical, [CH2]C + O=[C]C=CCC1CC1	82.9
C-C	methyl radical, [CH3] + [CH2]C(=O)C=CCC1CC1	84.1
C-H	C[CH]C(=O)C=CCC1CC1 + hydrogen atom, [H]	90.7
C-C	CC[C]=O + [CH]=CCC1CC1	96.7
C-C	[CH]=CC(=O)CC + [CH2]C1CC1	98.4
C-H	[CH2]CC(=O)C=CCC1CC1 + hydrogen atom, [H]	101.7
C-H	CCC(=O)C=CC[C]1CC1 + hydrogen atom, [H]	106.5
C-H	CCC(=O)C=[C]CC1CC1 + hydrogen atom, [H]	107.2
C-H	CCC(=O)C=CCC1[CH]C1 + hydrogen atom, [H]	108.8
C-H	CCC(=O)[C]=CCC1CC1 + hydrogen atom, [H]	109.5

CCC(=O)C=CCCc1ccccc1

bond	radicals formed	enthalpy of homolysis (kcal/mol)
C-C	[CH2]C=CC(=O)CC + benzyl radical, [CH2]c1ccccc1	60.6
C-C	ethyl radical, [CH2]C + O=[C]C=CCCc1ccccc1	83.4
C-H	CCC(=O)C=C[CH]Cc1ccccc1 + hydrogen atom, [H]	83.6
C-C	methyl radical, [CH3] + [CH2]C(=O)C=CCCc1ccccc1	85.4
C-H	CCC(=O)C=CC[CH]c1ccccc1 + hydrogen atom, [H]	89.0
C-H	C[CH]C(=O)C=CCCc1ccccc1 + hydrogen atom, [H]	90.8
C-C	CC[C]=O + [CH]=CCCc1ccccc1	97.0
C-H	[CH2]CC(=O)C=CCCc1ccccc1 + hydrogen atom, [H]	101.7
C-C	[CH]=CC(=O)CC + [CH2]Cc1ccccc1	102.0
C-C	[CH2]CC=CC(=O)CC + phenyl radical, [c]1ccccc1	103.5
C-H	CCC(=O)C=[C]CCc1ccccc1 + hydrogen atom, [H]	107.1
C-H	CCC(=O)[C]=CCCc1ccccc1 + hydrogen atom, [H]	107.7
C-H	CCC(=O)C=CCCc1[c]cccc1 + hydrogen atom, [H]	112.4
C-H	CCC(=O)C=CCCc1c[c]ccc1 + hydrogen atom, [H]	112.6
C-H	CCC(=O)C=CCCc1cc[c]cc1 + hydrogen atom, [H]	113.0

CCC(=O)C=CCCl

bond	radicals formed	enthalpy of homolysis (kcal/mol)
C-Cl	[CH2]C=CC(=O)CC + chlorine atom, [Cl]	66.2
C-H	CCC(=O)C=C[CH]Cl + hydrogen atom, [H]	80.8
C-C	ethyl radical, [CH2]C + O=[C]C=CCCl	84.1
C-C	methyl radical, [CH3] + [CH2]C(=O)C=CCCl	84.1
C-H	C[CH]C(=O)C=CCCl + hydrogen atom, [H]	90.6
C-C	CC[C]=O + [CH]=CCCl	96.5
C-C	[CH]=CC(=O)CC + [CH2]Cl	98.8
C-H	[CH2]CC(=O)C=CCCl + hydrogen atom, [H]	101.6
C-H	CCC(=O)C=[C]CCl + hydrogen atom, [H]	108.0
C-H	CCC(=O)[C]=CCCl + hydrogen atom, [H]	110.1

CCC(=O)C=CCN

bond	radicals formed	enthalpy of homolysis (kcal/mol)
C-N	[CH2]C=CC(=O)CC + amino radical, [NH2]	68.3
C-H	CCC(=O)C=C[CH]N + hydrogen atom, [H]	72.7
C-C	ethyl radical, [CH2]C + NCC=C[C]=O	83.1
C-C	methyl radical, [CH3] + [CH2]C(=O)C=CCN	84.2
C-H	C[CH]C(=O)C=CCN + hydrogen atom, [H]	90.8
C-C	[CH]=CC(=O)CC + [CH2]N	93.9
C-C	CC[C]=O + [CH]=CCN	96.7
N-H	CCC(=O)C=CC[NH] + hydrogen atom, [H]	100.7
C-H	[CH2]CC(=O)C=CCN + hydrogen atom, [H]	101.5
C-H	CCC(=O)C=[C]CN + hydrogen atom, [H]	107.2
C-H	CCC(=O)[C]=CCN + hydrogen atom, [H]	109.6

CCC(=O)C=CCNC(C)=O

bond	radicals formed	enthalpy of homolysis (kcal/mol)
C-H	CCC(=O)C=C[CH]NC(C)=O + hydrogen atom, [H]	77.2
C-N	[CH2]C=CC(=O)CC + CC([NH])=O	78.0
C-C	ethyl radical, [CH2]C + CC(=O)NCC=C[C]=O	83.9
C-C	methyl radical, [CH3] + [CH2]C(=O)C=CCNC(C)=O	84.6
C-C	CCC(=O)C=CCN[C]=O + methyl radical, [CH3]	88.4
C-H	C[CH]C(=O)C=CCNC(C)=O + hydrogen atom, [H]	90.5
C-C	[CH]=CC(=O)CC + [CH2]NC(C)=O	94.5
C-C	CC[C]=O + [CH]=CCNC(C)=O	96.6
C-N	CCC(=O)C=CC[NH] + acetyl radical, C[C]=O	96.9
C-H	[CH2]C(=O)NCC=CC(=O)CC + hydrogen atom, [H]	98.4
C-H	[CH2]CC(=O)C=CCNC(C)=O + hydrogen atom, [H]	101.7
C-H	CCC(=O)C=[C]CNC(C)=O + hydrogen atom, [H]	107.0
C-H	CCC(=O)[C]=CCNC(C)=O + hydrogen atom, [H]	107.5
N-H	CCC(=O)C=CC[N]C(C)=O + hydrogen atom, [H]	108.8

CCC(=O)C=CCOC

bond	radicals formed	enthalpy of homolysis (kcal/mol)
C-O	[CH2]C=CC(=O)CC + methoxy radical, C[O]	68.1
C-H	CCC(=O)C=C[CH]OC + hydrogen atom, [H]	76.7
C-C	ethyl radical, [CH2]C + COCC=C[C]=O	83.5
C-C	methyl radical, [CH3] + [CH2]C(=O)C=CCOC	84.2
C-O	CCC(=O)C=CC[O] + methyl radical, [CH3]	84.2
C-H	C[CH]C(=O)C=CCOC + hydrogen atom, [H]	90.8
C-H	[CH2]OCC=CC(=O)CC + hydrogen atom, [H]	96.7
C-C	CC[C]=O + [CH]=CCOC	97.1
C-C	[CH]=CC(=O)CC + [CH2]OC	97.7
C-H	[CH2]CC(=O)C=CCOC + hydrogen atom, [H]	101.5
C-H	CCC(=O)C=[C]COC + hydrogen atom, [H]	110.0
C-H	CCC(=O)[C]=CCOC + hydrogen atom, [H]	110.6

CCC(=O)C=CCS

bond	radicals formed	enthalpy of homolysis (kcal/mol)
C-S	[CH2]C=CC(=O)CC + sulfanyl radical, [SH]	57.4
C-H	CCC(=O)C=C[CH]S + hydrogen atom, [H]	78.7
C-C	ethyl radical, [CH2]C + O=[C]C=CCS	83.6
C-C	methyl radical, [CH3] + [CH2]C(=O)C=CCS	84.9
S-H	CCC(=O)C=CC[S] + hydrogen atom, [H]	87.8
C-H	C[CH]C(=O)C=CCS + hydrogen atom, [H]	90.9
C-C	[CH]=CC(=O)CC + [CH2]S	95.0
C-C	CC[C]=O + [CH]=CCS	96.5
C-H	[CH2]CC(=O)C=CCS + hydrogen atom, [H]	101.7
C-H	CCC(=O)C=[C]CS + hydrogen atom, [H]	107.9
C-H	CCC(=O)[C]=CCS + hydrogen atom, [H]	109.8

CCC=CC(=O)CBr

bond	radicals formed	enthalpy of homolysis (kcal/mol)
C-Br	[CH2]C(=O)C=CCC + bromine atom, [Br]	62.7
C-C	methyl radical, [CH3] + [CH2]C=CC(=O)CBr	72.4
C-C	CCC=C[C]=O + [CH2]Br	80.7
C-H	C[CH]C=CC(=O)CBr + hydrogen atom, [H]	81.6
C-H	CCC=CC(=O)[CH]Br + hydrogen atom, [H]	91.5
C-C	[CH]=CCC + O=[C]CBr	97.0
C-C	ethyl radical, [CH2]C + [CH]=CC(=O)CBr	101.8
C-H	[CH2]CC=CC(=O)CBr + hydrogen atom, [H]	102.3
C-H	CC[C]=CC(=O)CBr + hydrogen atom, [H]	107.5
C-H	CCC=[C]C(=O)CBr + hydrogen atom, [H]	108.6